Computed electron affinities of radicals (isolated molecules, 298.15 K, ±0.6 kcal/mol):

| radical | anion | electron affinity (kcal/mol) |
| --- | --- | --- |
| [O]CCc1cccc(Cc2cccs2)c1 | [O-]CCc1cccc(Cc2cccs2)c1 | 54.9 |
| CC(C)(C)C1CC[N]c2ccc(NO)cc2C1 | CC(C)(C)C1CC[N-]c2ccc(NO)cc2C1 | 36.6 |
| CC(C)(C)C1CCNc2ccc([N]O)cc2C1 | CC(C)(C)C1CCNc2ccc([N-]O)cc2C1 | 26.7 |
| CC(C)(C)C1CCNc2ccc(N[O])cc2C1 | CC(C)(C)C1CCNc2ccc(N[O-])cc2C1 | 21.4 |